## Computed bonds broken and formed (gas phase, 298.15 K, bond dissociation enthalpies in kcal/mol, from a machine-learned potential, ±0.5 kcal/mol)

CCC#CCCF + Cl → FCCCl + C#CCC
Broken: C-C in CCC#CCCF 124.9, Cl-H in Cl 103.0
Formed: C-Cl in FCCCl 84.2, C-H in C#CCC 133.2
ΔH = 227.9 - 217.4 = 10.5 kcal/mol

C#Cc1ncccc1N + Br → NBr + C#Cc1ccccn1
Broken: N-C in C#Cc1ncccc1N 107.3, Br-H in Br 87.2
Formed: N-Br in NBr 52.1, C-H in C#Cc1ccccn1 113.8
ΔH = 194.5 - 165.9 = 28.6 kcal/mol

OOCCCF + C → COCCCF + O
Broken: O-O in OOCCCF 44.4, C-H in C 104.7
Formed: O-C in COCCCF 84.0, O-H in O 118.6
ΔH = 149.1 - 202.6 = -53.5 kcal/mol